# Conformers, calculated (isolated molecules, atoms numbered as in the SMILES, hydrogens last, from a machine-learned potential, ±0.1 kcal/mol)

## CCc1c(CN)cnc(F)c1Cl

conformer	shape	ΔE (kcal/mol)
1	C1-C2-C3-C4 -101°; C3-C4-C5-N6 68°; C4-C5-N6-H20 180°	0.00
2	C1-C2-C3-C4 -92°; C3-C4-C5-N6 -82°; C4-C5-N6-H20 58°	0.82
3	C1-C2-C3-C4 93°; C3-C4-C5-N6 -171°; C4-C5-N6-H20 -171°	1.13
4	C1-C2-C3-C4 93°; C3-C4-C5-N6 91°; C4-C5-N6-H20 -176°	1.51

## CCc1c(CNC2CCOCC2)ccnc1O

conformer	shape	ΔE (kcal/mol)
1	C1-C2-C3-C4 98°; C3-C4-C5-N6 78°; C4-C5-N6-C7 57°; C5-N6-C7-C8 -170°; N15-C16-O17-H37 1°; N6 on C7 equatorial	0.00
2	C1-C2-C3-C4 95°; C3-C4-C5-N6 -169°; C4-C5-N6-C7 174°; C5-N6-C7-C8 -169°; N15-C16-O17-H37 1°; N6 on C7 equatorial	0.19
3	C1-C2-C3-C4 82°; C3-C4-C5-N6 144°; C4-C5-N6-C7 -91°; C5-N6-C7-C8 -172°; N15-C16-O17-H37 1°; N6 on C7 equatorial	0.68
4	C1-C2-C3-C4 96°; C3-C4-C5-N6 -165°; C4-C5-N6-C7 174°; C5-N6-C7-C8 74°; N15-C16-O17-H37 0°; N6 on C7 axial	0.89
5	C1-C2-C3-C4 81°; C3-C4-C5-N6 -119°; C4-C5-N6-C7 -179°; C5-N6-C7-C8 -59°; N15-C16-O17-H37 1°; N6 on C7 equatorial	0.95

## CCc1c(CSc2ncns2)cccc1[C@H](N)OC

conformer	shape	ΔE (kcal/mol)
1	C1-C2-C3-C4 -106°; C3-C4-C5-S6 72°; C4-C5-S6-C7 75°; C5-S6-C7-N8 21°; C14-C15-C16-N17 77°	0.00
2	C1-C2-C3-C4 -88°; C3-C4-C5-S6 -86°; C4-C5-S6-C7 178°; C5-S6-C7-N8 0°; C14-C15-C16-N17 19°	1.39
3	C1-C2-C3-C4 -86°; C3-C4-C5-S6 -77°; C4-C5-S6-C7 -80°; C5-S6-C7-N8 -19°; C14-C15-C16-N17 13°	1.43
4	C1-C2-C3-C4 -86°; C3-C4-C5-S6 -76°; C4-C5-S6-C7 -77°; C5-S6-C7-N8 -20°; C14-C15-C16-N17 12°	1.44
5	C1-C2-C3-C4 76°; C3-C4-C5-S6 -108°; C4-C5-S6-C7 -178°; C5-S6-C7-N8 -1°; C14-C15-C16-N17 -113°	1.73

## CCc1c(Cl)c(Cl)c(C(C)C)c(O)c1C#CC(=O)c1cnncn1

conformer	shape	ΔE (kcal/mol)
1	C1-C2-C3-C4 -86°; C6-C8-C9-C10 -117°; C8-C12-O13-H37 179°; C16-C17-C19-C20 179°; hydrogen bond O13-H···N24 2.08 Å	0.00
2	C1-C2-C3-C4 85°; C6-C8-C9-C10 64°; C8-C12-O13-H37 -179°; C16-C17-C19-C20 -179°; hydrogen bond O13-H···N24 2.07 Å	1.19
3	C1-C2-C3-C4 -88°; C6-C8-C9-C10 116°; C8-C12-O13-H37 -180°; C16-C17-C19-C20 -180°	2.88

## CCc1c(Cl)cc(C=O)c(N(C)C)c1C#N

conformer	shape	ΔE (kcal/mol)
1	C1-C2-C3-C4 85°; C6-C7-C8-O9 -17°; C7-C10-N11-C12 147°	0.00
2	C1-C2-C3-C4 -86°; C6-C7-C8-O9 1°; C7-C10-N11-C12 -116°	0.16
3	C1-C2-C3-C4 -86°; C6-C7-C8-O9 5°; C7-C10-N11-C12 -129°	0.24
4	C1-C2-C3-C4 -84°; C6-C7-C8-O9 -157°; C7-C10-N11-C12 -139°	0.38

## CCc1c(Cn2cccc2)ccc2oncc12

conformer	shape	ΔE (kcal/mol)
1	C1-C2-C3-C4 98°; C3-C4-C5-N6 -67°; C4-C5-N6-C7 -49°	0.00
2	C1-C2-C3-C4 -91°; C3-C4-C5-N6 172°; C4-C5-N6-C7 -79°	1.21
3	C1-C2-C3-C4 -92°; C3-C4-C5-N6 -69°; C4-C5-N6-C7 -38°	1.23